Conformers (calculated, gas phase, atoms numbered as in the SMILES, hydrogens last, from a machine-learned potential, ±0.1 kcal/mol)

CC(C)c1nc(C(=O)O)co1

conformer	shape	ΔE (kcal/mol)
1	C1-C2-C4-N5 -118°; N5-C6-C7-O8 -180°; C6-C7-O9-H19 0°; hydrogen bond O9-H···N5 2.13 Å	0.00
2	C1-C2-C4-N5 -60°; N5-C6-C7-O8 180°; C6-C7-O9-H19 0°; hydrogen bond O9-H···N5 2.12 Å	0.41
3	C1-C2-C4-N5 -118°; N5-C6-C7-O8 -180°; C6-C7-O9-H19 180°	1.18
4	C1-C2-C4-N5 61°; N5-C6-C7-O8 -180°; C6-C7-O9-H19 180°	1.50
5	C1-C2-C4-N5 -118°; N5-C6-C7-O8 0°; C6-C7-O9-H19 180°	1.51

CC(C)c1nc(C2CC2)co1

conformer	shape	ΔE (kcal/mol)
1	C1-C2-C4-N5 -112°; N5-C6-C7-C8 35°	0.00
2	C1-C2-C4-N5 127°; N5-C6-C7-C8 35°	0.26
3	C1-C2-C4-N5 -115°; N5-C6-C7-C8 164°	1.60
4	C1-C2-C4-N5 118°; N5-C6-C7-C8 -145°	2.61
5	C1-C2-C4-N5 -118°; N5-C6-C7-C8 -40°	3.04

CC(C)c1nc(N(C)C)co1

conformer	shape	ΔE (kcal/mol)
1	C1-C2-C4-N5 -98°; N5-C6-N7-C8 42°	0.00
2	C1-C2-C4-N5 -112°; N5-C6-N7-C8 -173°	0.17